Calculated geometry (isolated molecules, Å, at the energy minimum)

30
C8H15N3O4
H 0.34 -2.39 -3.48
C -0.34 0.08 -1.12
H -1.20 -2.00 -2.72
C 0.51 -0.99 -1.84
N -1.49 2.30 -1.44
C -0.16 0.16 3.68
O -2.03 2.06 -0.37
H 1.42 -0.50 -2.20
C 0.61 0.70 2.49
N -0.00 0.21 1.29
H 0.02 -2.58 -0.45
H 1.47 -2.87 -1.41
H -0.15 0.21 5.71
N 0.36 0.48 4.88
C -0.24 -1.58 -3.03
H 1.52 -1.73 -0.06
H -0.43 -0.85 -3.82
H -1.13 0.95 -2.96
O -1.62 3.33 -2.08
O 1.41 1.33 -0.06
C 0.43 0.61 0.08
C 0.91 -2.10 -0.88
H 0.61 1.79 2.51
O -1.16 -0.52 3.54
H -0.89 -0.27 1.41
H -1.28 -0.36 -0.80
H 0.31 1.76 -2.32
C -0.61 1.25 -2.05
H 1.66 0.38 2.55
H 1.13 1.11 4.97
SMILES: CC(C)[C@H](C[N+](=O)[O-])C(=O)NCC(N)=O